Geometry (calculated, isolated molecules, Å, at the energy minimum):

CC(C)n1ccnn1, C5H9N3

17
CC(C)n1ccnn1 C5H9N3
H 0.209 -2.521 1.113
H -1.136 -1.438 1.498
H 0.773 1.544 0.992
N -1.892 2.030 -0.850
H 1.412 -0.499 -1.835
H -0.976 3.591 0.271
C -0.092 1.559 0.356
C -0.032 -0.900 -0.279
C 1.380 -0.938 -0.840
C -0.962 2.555 -0.011
H 2.068 -0.391 -0.196
N -0.547 0.465 -0.291
N -1.635 0.762 -1.016
H -0.708 -1.435 -0.942
H 0.530 -0.933 1.808
C -0.116 -1.482 1.123
H 1.724 -1.969 -0.902

Rotational constants (GHz): 4.521, 1.451, 1.438

CC(C)n1cnc(B(O)O)n1, C5H10BN3O2

21
CC(C)n1cnc(B(O)O)n1 C5H10BN3O2
H -3.463 2.488 0.179
N -0.076 0.710 0.245
C -1.294 1.244 0.185
O -2.890 3.167 0.544
C 1.904 -0.921 -1.305
B -1.621 2.707 0.641
N -2.240 0.393 -0.319
C -1.549 -0.701 -0.570
O -0.661 3.528 1.133
N -0.257 -0.532 -0.241
H 0.411 -2.375 -0.784
H 0.191 3.089 1.152
H 0.652 -2.186 1.675
H -1.926 -1.622 -0.981
H 1.818 -0.873 1.466
H 1.476 -0.710 -2.283
H 2.709 -1.644 -1.424
H 2.224 -2.510 0.929
C 1.420 -1.781 1.018
C 0.853 -1.473 -0.358
H 2.319 0.001 -0.902

Rotational constants (GHz): 2.342, 0.621, 0.548

CC(C)n1cnc(C(=O)Nc2cncnc2)c1, C11H13N5O

30
CC(C)n1cnc(C(=O)Nc2cncnc2)c1 C11H13N5O
C -2.014 0.434 3.120
C -0.753 -0.507 1.135
H -3.887 0.308 2.046
C -3.353 -0.226 2.829
N -1.217 0.529 1.898
H -1.048 -1.327 3.914
C 2.227 -1.319 -3.477
C 1.956 -0.032 -3.007
C -0.066 0.078 0.104
H 3.963 -0.595 -6.120
H -1.031 2.646 1.710
H -0.933 -1.540 1.364
H 1.864 -2.188 -2.953
C 2.470 1.023 -3.761
H -3.966 -0.235 3.729
C -0.796 1.677 1.302
H -0.283 0.192 4.393
N -0.097 1.448 0.216
H 1.096 1.240 -1.620
O 0.658 -1.824 -1.105
N 3.182 0.840 -4.865
C -1.238 -0.294 4.206
H -3.210 -1.257 2.507
N 2.943 -1.511 -4.587
H -2.183 1.466 3.429
H -1.814 -0.304 5.130
C 3.383 -0.430 -5.222
N 1.223 0.267 -1.861
C 0.630 -0.610 -0.998
H 2.294 2.049 -3.453

Rotational constants (GHz): 1.798, 0.176, 0.166

CC(C)n1cnc(N(C)C(=O)Oc2cnc(S)cc2C(=O)O)n1, C13H15N5O4S

38
CC(C)n1cnc(N(C)C(=O)Oc2cnc(S)cc2C(=O)O)n1 C13H15N5O4S
H 0.962 -0.347 7.597
H -1.939 1.809 -3.955
O -2.261 -1.363 1.328
H -0.259 3.330 -4.998
O -2.936 -2.409 3.140
H -1.176 -0.319 -4.982
N -0.918 0.060 -0.668
H -0.282 3.515 -3.239
N 1.056 -0.218 5.119
O 0.334 -0.388 1.553
C 1.176 -0.129 3.797
H 2.083 0.317 3.416
C -0.054 -0.778 5.601
N -0.651 0.921 -2.659
C 0.203 -0.582 2.917
N 1.414 -0.620 -0.410
C -0.877 1.561 -3.952
S -0.227 -0.905 7.349
C 1.450 -0.867 0.938
C -2.126 -1.696 2.606
C 2.612 -0.930 -1.187
C 0.365 -0.014 -1.096
H -0.787 1.049 -6.034
O 2.351 -1.422 1.508
N 0.584 0.491 -2.301
H 0.478 0.303 -5.048
H -1.968 -1.711 5.206
H 1.009 2.587 -4.012
H -2.566 0.908 -1.737
H 2.328 -1.488 -2.074
C -0.573 0.583 -5.074
C -0.966 -1.155 3.410
C -1.080 -1.257 4.791
H 3.266 -1.522 -0.560
C -1.520 0.660 -1.683
H -1.566 -0.792 0.943
C -0.050 2.831 -4.053
H 3.111 -0.013 -1.493

Rotational constants (GHz): 0.556, 0.108, 0.099

CC(C)n1cnc(O)c1OCCF, C8H13FN2O2

26
CC(C)n1cnc(O)c1OCCF C8H13FN2O2
C -0.068 0.187 -1.541
C -0.961 1.838 0.181
O -0.229 -1.503 0.807
H -1.746 0.948 3.602
H 0.743 -0.521 -1.373
H 2.863 -1.358 2.143
H 0.829 0.985 -3.308
H 0.520 -1.641 2.738
C -0.606 -0.205 0.882
C -1.128 0.569 1.881
H -0.349 2.067 -2.580
F 2.564 -1.424 0.152
N -0.483 0.633 -0.211
N -1.344 1.836 1.447
C 2.095 -1.093 1.416
H 1.930 -0.015 1.437
C 0.827 -1.844 1.709
O -1.381 0.179 3.155
H -2.052 0.160 -2.384
H -1.015 2.686 -0.477
H 0.981 -2.912 1.581
C 0.447 1.356 -2.359
H -0.901 -0.910 -3.199
C -1.221 -0.529 -2.230
H 1.251 1.878 -1.844
H -1.567 -1.366 -1.626

Rotational constants (GHz): 0.851, 0.787, 0.506

CC(C)n1cnc2c1CCC[C@H](B(O)O)N2, C10H18BN3O2

34
CC(C)n1cnc2c1CCC[C@H](B(O)O)N2 C10H18BN3O2
C 0.197 -1.230 -0.186
H 0.156 2.118 -0.629
N 1.328 -1.640 0.524
C 1.859 1.196 0.286
C 2.302 0.414 1.524
C 1.550 -0.904 1.767
C -0.263 0.057 -0.325
N -0.618 -2.122 -0.824
H -0.104 1.713 1.053
H 2.319 2.185 0.322
H 1.304 -2.639 0.665
C 0.344 1.347 0.122
C -1.653 1.505 -2.943
C -3.682 0.668 -1.709
C -1.572 -1.384 -1.354
N -1.426 -0.065 -1.075
H 0.570 -0.637 2.201
H -1.752 0.710 -3.681
H -2.394 -1.766 -1.933
H 3.374 0.218 1.426
H 2.246 0.695 -0.602
H 2.171 1.050 2.407
H -2.116 1.851 -0.877
H -0.597 1.758 -2.857
B 2.269 -1.812 2.845
H 2.654 -3.626 3.410
H -4.064 0.313 -0.754
H -2.193 2.381 -3.301
H -4.257 1.540 -2.014
C -2.213 1.043 -1.604
H 2.964 -0.355 3.944
O 2.202 -3.162 2.702
H -3.837 -0.108 -2.457
O 2.931 -1.311 3.930

Rotational constants (GHz): 1.190, 0.282, 0.247